# Bonds broken and formed, calculated (gas phase, 298.15 K, bond dissociation enthalpies in kcal/mol, from a machine-learned potential, ±0.5 kcal/mol)

CC=C=C[N+](=O)[O-] + C → CC + C=C=C[N+](=O)[O-]
Broken: C-C in CC=C=C[N+](=O)[O-] 81.0, C-H in C 104.7
Formed: C-C in CC 90.0, C-H in C=C=C[N+](=O)[O-] 90.1
ΔH = 185.7 - 180.1 = 5.6 kcal/mol

CN(C)CC(=O)CF + ClCl → FCCl + CN(C)CC(=O)Cl
Broken: C-C in CN(C)CC(=O)CF 80.5, Cl-Cl in ClCl 57.8
Formed: C-Cl in FCCl 84.9, C-Cl in CN(C)CC(=O)Cl 83.4
ΔH = 138.3 - 168.3 = -30.0 kcal/mol

O=C=C(CF)CB(O)O + [H][H] → CC(=C=O)CB(O)O + F
Broken: C-F in O=C=C(CF)CB(O)O 102.2, H-H in [H][H] 104.1
Formed: C-H in CC(=C=O)CB(O)O 88.9, F-H in F 136.3
ΔH = 206.3 - 225.2 = -18.9 kcal/mol